**Computed conformers (gas phase, atoms numbered as in the SMILES, hydrogens last, ±0.004 eV)**

**CN[C@@H]1CC[C@H]([C@H](O)c2ccnnn2)C1**

conformer: shape, ΔE (eV)
- 1: C1-N2-C3-C4 -169°; C5-C6-C7-O8 -63°; C6-C7-O8-H27 -1°; C6-C7-C9-C10 121°; hydrogen bond O8-H···N2 1.82 Å, 0.000
- 2: C1-N2-C3-C4 -175°; C5-C6-C7-O8 -177°; C6-C7-O8-H27 -78°; C6-C7-C9-C10 -101°; hydrogen bond O8-H···N14 2.23 Å, 0.230
- 3: C1-N2-C3-C4 -175°; C5-C6-C7-O8 -54°; C6-C7-O8-H27 -109°; C6-C7-C9-C10 -68°; hydrogen bond O8-H···N14 2.01 Å, 0.277
- 4: C1-N2-C3-C4 -62°; C5-C6-C7-O8 -53°; C6-C7-O8-H27 -123°; C6-C7-C9-C10 -60°; hydrogen bond O8-H···N14 1.97 Å, 0.280
- 5: C1-N2-C3-C4 -171°; C5-C6-C7-O8 179°; C6-C7-O8-H27 167°; C6-C7-C9-C10 77°, 0.288

**C#CC[C@@H](C#N)CCC(C)=O**

- 1: C2-C3-C4-C5 177°; C3-C4-C7-C8 -176°; C4-C7-C8-C9 -66°; C7-C8-C9-C10 174°, 0.000
- 2: C2-C3-C4-C5 61°; C3-C4-C7-C8 -179°; C4-C7-C8-C9 -67°; C7-C8-C9-C10 172°, 0.013
- 3: C2-C3-C4-C5 173°; C3-C4-C7-C8 177°; C4-C7-C8-C9 179°; C7-C8-C9-C10 -180°, 0.037
- 4: C2-C3-C4-C5 -180°; C3-C4-C7-C8 -60°; C4-C7-C8-C9 -175°; C7-C8-C9-C10 178°, 0.049
- 5: C2-C3-C4-C5 -71°; C3-C4-C7-C8 51°; C4-C7-C8-C9 62°; C7-C8-C9-C10 -179°, 0.061